Bond strengths (computed, gas phase, 298.15 K, ±0.5 kcal/mol):

**CC(=O)COCC(N)=O**

bond	radicals formed	bond dissociation enthalpy (kcal/mol)
C-O	[CH2]C(C)=O + NC(=O)C[O]	78.1
C-C	C[C]=O + [CH2]OCC(N)=O	79.3
C-O	CC(=O)C[O] + [CH2]C(N)=O	82.0
C-C	[CH2]OCC(C)=O + N[C]=O	85.0
C-C	[CH3] + NC(=O)COC[C]=O	85.3
C-H	CC(=O)[CH]OCC(N)=O + [H]	85.9
C-H	CC(=O)CO[CH]C(N)=O + [H]	90.5
C-H	[CH2]C(=O)COCC(N)=O + [H]	96.5
C-N	CC(=O)COC[C]=O + [NH2]	101.0
N-H	CC(=O)COCC([NH])=O + [H]	116.2

**CC(=O)COCCO**

bond	radicals formed	bond dissociation enthalpy (kcal/mol)
C-O	[CH2]C(C)=O + [O]CCO	79.1
C-C	C[C]=O + [CH2]OCCO	79.2
C-C	[CH3] + O=[C]COCCO	84.8
C-H	CC(=O)[CH]OCCO + [H]	85.0
C-C	[CH2]OCC(C)=O + [CH2]O	85.6
C-O	CC(=O)C[O] + [CH2]CO	86.7
C-H	CC(=O)COC[CH]O + [H]	95.5
C-H	CC(=O)CO[CH]CO + [H]	95.9
C-H	[CH2]C(=O)COCCO + [H]	96.0
C-O	[CH2]COCC(C)=O + [OH]	96.1
O-H	CC(=O)COCC[O] + [H]	107.3

**CC(=O)COCCc1ccccc1**

bond	radicals formed	bond dissociation enthalpy (kcal/mol)
C-C	[CH2]OCC(C)=O + [CH2]c1ccccc1	76.3
C-O	[CH2]C(C)=O + [O]CCc1ccccc1	79.5
C-C	C[C]=O + [CH2]OCCc1ccccc1	79.9
C-H	CC(=O)[CH]OCCc1ccccc1 + [H]	84.7
C-C	[CH3] + O=[C]COCCc1ccccc1	85.4
C-O	CC(=O)C[O] + [CH2]Cc1ccccc1	86.7
C-H	CC(=O)COC[CH]c1ccccc1 + [H]	91.0
C-H	CC(=O)CO[CH]Cc1ccccc1 + [H]	95.3
C-H	[CH2]C(=O)COCCc1ccccc1 + [H]	95.5
C-C	[CH2]COCC(C)=O + [c]1ccccc1	104.4
C-H	CC(=O)COCCc1c[c]ccc1 + [H]	112.5
C-H	CC(=O)COCCc1[c]cccc1 + [H]	112.9
C-H	CC(=O)COCCc1cc[c]cc1 + [H]	112.9

**CC(=O)COCN(C)C**

bond	radicals formed	bond dissociation enthalpy (kcal/mol)
C-O	[CH2]C(C)=O + CN(C)C[O]	78.1
C-C	C[C]=O + [CH2]OCN(C)C	78.8
C-N	C[N]COCC(C)=O + [CH3]	79.8
C-O	CC(=O)C[O] + [CH2]N(C)C	80.9
C-N	[CH2]OCC(C)=O + C[N]C	81.1
C-H	CC(=O)[CH]OCN(C)C + [H]	83.5
C-C	[CH3] + CN(C)COC[C]=O	84.6
C-H	[CH2]N(C)COCC(C)=O + [H]	93.7
C-H	CC(=O)CO[CH]N(C)C + [H]	94.0
C-H	[CH2]C(=O)COCN(C)C + [H]	95.6

**CC(=O)COCNC(C)=O**

bond	radicals formed	bond dissociation enthalpy (kcal/mol)
C-O	[CH2]C(C)=O + CC(=O)NC[O]	80.1
C-C	C[C]=O + [CH2]OCNC(C)=O	81.6
C-O	CC(=O)C[O] + [CH2]NC(C)=O	82.9
C-C	[CH3] + CC(=O)NCOC[C]=O	84.3
C-H	CC(=O)[CH]OCNC(C)=O + [H]	85.8
C-C	CC(=O)COCN[C]=O + [CH3]	88.9
C-H	CC(=O)CO[CH]NC(C)=O + [H]	96.0
C-H	[CH2]C(=O)COCNC(C)=O + [H]	96.8
C-N	[CH2]OCC(C)=O + CC([NH])=O	97.3
C-N	CC(=O)COC[NH] + C[C]=O	97.6
C-H	[CH2]C(=O)NCOCC(C)=O + [H]	98.4
N-H	CC(=O)COC[N]C(C)=O + [H]	109.8

**CC(=O)COCO**

bond	radicals formed	bond dissociation enthalpy (kcal/mol)
C-O	[CH2]C(C)=O + [O]CO	78.1
C-C	C[C]=O + [CH2]OCO	80.2
C-H	CC(=O)[CH]OCO + [H]	81.9
C-C	[CH3] + O=[C]COCO	85.0
C-O	CC(=O)C[O] + [CH2]O	89.1
C-H	CC(=O)CO[CH]O + [H]	95.2
C-H	[CH2]C(=O)COCO + [H]	96.5
C-O	[CH2]OCC(C)=O + [OH]	98.7
O-H	CC(=O)COC[O] + [H]	105.0

**CC(=O)COCS**

bond	radicals formed	bond dissociation enthalpy (kcal/mol)
C-S	[CH2]OCC(C)=O + [SH]	72.7
C-O	[CH2]C(C)=O + [O]CS	78.5
C-O	CC(=O)C[O] + [CH2]S	79.4
C-C	C[C]=O + [CH2]OCS	79.6
C-C	[CH3] + O=[C]COCS	84.4
C-H	CC(=O)[CH]OCS + [H]	84.5
S-H	CC(=O)COC[S] + [H]	87.2
C-H	CC(=O)CO[CH]S + [H]	94.5
C-H	[CH2]C(=O)COCS + [H]	95.7

**CC(=O)COCS(C)(=O)=O**

bond	radicals formed	bond dissociation enthalpy (kcal/mol)
C-S	[CH2]OCC(C)=O + C[S](=O)=O	68.5
C-S	CC(=O)COC[S](=O)=O + [CH3]	71.9
C-C	C[C]=O + [CH2]OCS(C)(=O)=O	81.6
C-O	[CH2]C(C)=O + CS(=O)(=O)C[O]	82.1
C-C	[CH3] + CS(=O)(=O)COC[C]=O	85.9
C-O	CC(=O)C[O] + [CH2]S(C)(=O)=O	87.0
C-H	CC(=O)[CH]OCS(C)(=O)=O + [H]	89.2
C-H	CC(=O)CO[CH]S(C)(=O)=O + [H]	95.8
C-H	[CH2]C(=O)COCS(C)(=O)=O + [H]	97.3
C-H	[CH2]S(=O)(=O)COCC(C)=O + [H]	104.8